Reaction thermochemistry, computed (isolated molecules, 298.15 K, from a machine-learned potential, ±0.5 kcal/mol)

reaction	type	heat of reaction (kcal/mol)
C=CC(=O)CCF + chlorine (ClCl) = C=CC(=O)CC(F)Cl + hydrogen chloride (Cl)	chlorination of a saturated carbon	-30.2
C=CC(=O)CCF + methylamine (CN) = C=CC(CCF)=NC + water (O)	imine formation with methylamine	-0.7
C=CC(=O)CCF + water (O) = C=CC(O)(O)CCF	hydration of the carbonyl group	-5.1
C=CC(=O)CCF + methane (C) = C=CC(=O)CC + fluoromethane (CF)	exchange of groups with methane	5.2
C=CC(=O)CCF + hydrogen bromide (Br) = O=C(CCF)CCBr	addition of hydrogen bromide to the C=C bond	-15.8
C=CC(=O)CCF + hydrogen cyanide (C#N) = C=CC(O)(C#N)CCF	addition of hydrogen cyanide to the carbonyl group	-9.1
C=CC(=O)CCF + chlorine (ClCl) = C=CC(=O)C(Cl)CF + hydrogen chloride (Cl)	chlorination of a saturated carbon	-25.7
C=CC(=O)CCF + water (O) = O=C(CCO)CCF	addition of water to the C=C bond	-9.9
C=CC(=O)CN(C)C + 1,3-butadiene (C=CC=C) = CN(C)CC(=O)C1CC=CCC1	Diels-Alder reaction with 1,3-butadiene	-39.2
C=CC(=O)CN(C)C + methane (C) = C=CC(C)=O + trimethylamine (CN(C)C)	exchange of groups with methane	2.2
C=CC(=O)CN(C)C + hydroxylamine (NO) = C=CC(CN(C)C)=NO + water (O)	oxime formation	-12.4
C=CC(=O)CN(C)C + water (O) = CN(C)CC(=O)CCO	addition of water to the C=C bond	-10.4
C=CC(=O)CN(C)C + water (O) = CC(O)C(=O)CN(C)C	addition of water to the C=C bond	-13.3
C=CC(=O)CN(C)C + hydrogen cyanide (C#N) = C=CC(O)(C#N)CN(C)C	addition of hydrogen cyanide to the carbonyl group	-11.8
C=CC(=O)CN(C)C + chlorine (ClCl) = C=CC(=O)C(Cl)N(C)C + hydrogen chloride (Cl)	chlorination of a saturated carbon	-32.3
C=CC(=O)CN(C)C + hydrogen chloride (Cl) = CN(C)CC(=O)CCCl	addition of hydrogen chloride to the C=C bond	-14.5
C=CC(=O)CO + bromine (BrBr) = O=C(CO)C(Br)CBr	addition of bromine to the C=C bond	-25.2
C=CC(=O)CO + hydrogen ([H][H]) = C=CC(O)CO	hydrogenation of the C=O bond	-12.9
C=CC(=O)CO + hydrogen bromide (Br) = CC(Br)C(=O)CO	addition of hydrogen bromide to the C=C bond	-15.8
C=CC(=O)CO + methane (C) = ethylene (C=C) + CC(=O)CO	exchange of groups with methane	4.8
C=CC(=O)CO + water (O) = CC(O)C(=O)CO	addition of water to the C=C bond	-11.6
C=CC(=O)CO + methanol (CO) = C=CC(O)(CO)OC	addition of methanol to the carbonyl group	-8.9
C=CC(=O)CO + hydrogen chloride (Cl) = O=C(CO)CCCl	addition of hydrogen chloride to the C=C bond	-13.7
C=CC(=O)CO + water (O) = O=C(CO)CCO	addition of water to the C=C bond	-9.9